**Computed geometry and vibrations (gas phase, Å, at the energy minimum)**

O=C(NCCO)OCO, C4H9NO4:

Vibrational wavenumbers, cm⁻¹: 21, 67, 96, 124, 169, 226, 247, 317, 355, 427, 514, 545, 565, 618, 722, 799, 861, 918, 964, 1040, 1078, 1108, 1110, 1132, 1174, 1232, 1267, 1284, 1313, 1337, 1405, 1424, 1455, 1460, 1480, 1521, 1523, 1573, 1767, 3019, 3062, 3073, 3082, 3146, 3174, 3649, 3785, 3868
Zero-point energy: 389 kJ/mol
Entropy at 298.15 K (vibrations below 60 cm^-1 counted as 60): 411.8 J/(mol K)
Rotational constants (GHz): 3.607, 0.765, 0.747

18
O=C(NCCO)OCO C4H9NO4
O -2.571 -1.290 -1.650
H 1.726 1.649 1.429
C 1.353 1.118 0.554
O -1.800 -0.570 0.439
O 2.663 -0.741 1.157
H -3.339 0.299 -0.599
H -2.047 -0.638 -2.127
H -3.607 -1.349 0.065
N 0.121 0.449 0.908
H 0.145 -0.220 1.657
H 3.307 0.686 -0.214
H 2.025 -0.402 -0.794
C -2.916 -0.694 -0.453
O -0.935 0.879 -1.069
C 2.403 0.143 0.074
C -0.867 0.301 0.001
H 1.126 1.840 -0.226
H 3.214 -1.459 0.848

C=CCCC(=C=O)COC, C8H12O2:

Vibrational wavenumbers, cm⁻¹: 18, 58, 80, 97, 121, 159, 183, 215, 282, 306, 374, 425, 449, 504, 569, 639, 675, 761, 841, 930, 937, 950, 967, 1002, 1020, 1042, 1107, 1130, 1184, 1212, 1226, 1244, 1257, 1313, 1322, 1356, 1364, 1389, 1439, 1457, 1475, 1480, 1490, 1492, 1499, 1518, 1695, 2171, 2998, 3007, 3023, 3033, 3067, 3074, 3091, 3099, 3132, 3140, 3144, 3235
Zero-point energy: 487 kJ/mol
Entropy at 298.15 K (vibrations below 60 cm^-1 counted as 60): 443.7 J/(mol K)
Rotational constants (GHz): 1.320, 1.111, 0.905

22
C=CCCC(=C=O)COC C8H12O2
H -2.357 1.191 0.388
H 1.735 2.194 0.832
H 1.681 0.113 -1.943
H -0.425 -1.449 -1.241
O -1.511 0.321 -1.206
C 2.239 -0.282 -1.103
C 0.143 0.958 1.546
H -0.931 -0.772 -2.802
C 2.081 0.223 0.119
C -0.842 -0.104 1.116
H 0.626 1.672 -0.437
C -0.732 -1.335 1.564
H 0.682 0.624 2.435
C 1.154 1.346 0.459
O -0.650 -2.424 1.971
H 2.927 -1.092 -1.295
H 2.652 -0.198 0.942
C -1.943 0.215 0.138
H -0.425 1.843 1.840
H -2.745 -0.528 0.210
C -1.233 -0.942 -1.773
H -2.125 -1.576 -1.759

c1ccc(CN[C@@H]2CCCCC[C@@H]3CCN[C@@H]32)cc1, C17H26N2:

Vibrational wavenumbers, cm⁻¹: 18, 31, 47, 58, 94, 131, 148, 185, 200, 226, 248, 266, 302, 336, 344, 367, 397, 409, 421, 424, 474, 484, 552, 586, 604, 619, 628, 696, 708, 729, 754, 765, 796, 810, 836, 852, 859, 877, 896, 916, 919, 936, 946, 971, 978, 986, 1003, 1006, 1017, 1018, 1045, 1049, 1051, 1066, 1093, 1100, 1122, 1129, 1132, 1150, 1164, 1172, 1180, 1196, 1199, 1209, 1225, 1234, 1235, 1256, 1271, 1287, 1298, 1306, 1324, 1330, 1346, 1348, 1354, 1358, 1366, 1379, 1381, 1388, 1398, 1400, 1409, 1417, 1425, 1453, 1480, 1487, 1490, 1492, 1493, 1498, 1506, 1511, 1512, 1526, 1532, 1634, 1652, 2900, 2959, 2961, 3006, 3012, 3019, 3021, 3028, 3032, 3038, 3044, 3053, 3058, 3069, 3077, 3080, 3087, 3107, 3111, 3164, 3165, 3182, 3192, 3204, 3492, 3537
Zero-point energy: 1074 kJ/mol
Entropy at 298.15 K (vibrations below 60 cm^-1 counted as 60): 546.2 J/(mol K)
Rotational constants (GHz): 0.646, 0.244, 0.198

45
c1ccc(CN[C@@H]2CCCCC[C@@H]3CCN[C@@H]32)cc1 C17H26N2
N 0.515 0.661 -2.139
H 2.157 0.607 1.146
H -1.088 -0.450 -0.645
H 1.099 -0.903 2.425
H -0.275 -2.483 0.210
H -5.594 -0.638 1.048
H -3.422 -0.395 2.198
N -0.114 0.880 0.667
C -0.194 -1.600 0.851
C 3.344 -1.204 1.205
C 1.704 1.112 -2.850
C 0.940 -1.816 1.847
H 3.724 1.310 -2.020
C 2.923 0.108 0.555
H 3.646 -1.007 2.237
C -2.629 1.002 0.783
H 2.638 -3.154 1.717
H -2.125 2.349 -0.813
H 2.071 0.382 -3.584
C -4.840 0.022 0.641
C -2.889 1.703 -0.396
H 0.607 -2.575 2.557
C -1.294 1.147 1.484
H -1.193 2.166 1.861
H -1.281 0.490 2.355
H 1.510 2.052 -3.365
H -6.037 0.621 -1.038
H -0.018 1.609 -0.031
C 0.924 -0.376 -1.168
H -0.210 0.319 -2.755
H -1.140 -1.550 1.397
C 2.430 -0.039 -0.885
C -4.108 1.569 -1.047
C -0.149 -0.380 -0.068
C -3.615 0.160 1.289
H 2.065 -2.587 0.172
H 2.440 2.114 -1.105
H 0.888 -1.374 -1.625
H 4.227 -1.593 0.690
H -4.295 2.120 -1.959
C 2.258 -2.271 1.202
C 2.685 1.234 -1.703
H 3.792 0.771 0.539
C -5.089 0.727 -0.530
H 3.011 -0.841 -1.352

c1ccc(CN[C@@H]2CCCCC[C@H]3CCN[C@@H]32)cc1, C17H26N2:

Vibrational wavenumbers, cm⁻¹: 16, 20, 39, 55, 76, 104, 139, 176, 188, 238, 246, 263, 286, 322, 342, 374, 380, 409, 420, 426, 457, 482, 546, 579, 614, 627, 646, 682, 708, 743, 751, 790, 806, 824, 838, 853, 856, 862, 899, 905, 921, 943, 951, 972, 986, 987, 1000, 1004, 1018, 1023, 1042, 1046, 1049, 1067, 1092, 1104, 1120, 1129, 1132, 1140, 1143, 1171, 1172, 1186, 1200, 1214, 1225, 1233, 1242, 1258, 1270, 1284, 1295, 1298, 1317, 1326, 1337, 1345, 1353, 1356, 1368, 1376, 1381, 1388, 1393, 1399, 1404, 1412, 1420, 1447, 1479, 1487, 1488, 1493, 1495, 1498, 1502, 1508, 1514, 1526, 1532, 1633, 1653, 2927, 2956, 2959, 3007, 3014, 3018, 3025, 3036, 3040, 3051, 3056, 3061, 3062, 3068, 3080, 3081, 3088, 3090, 3111, 3164, 3165, 3182, 3192, 3205, 3500, 3528
Zero-point energy: 1073 kJ/mol
Entropy at 298.15 K (vibrations below 60 cm^-1 counted as 60): 552.1 J/(mol K)
Rotational constants (GHz): 0.677, 0.228, 0.188

45
c1ccc(CN[C@@H]2CCCCC[C@H]3CCN[C@@H]32)cc1 C17H26N2
H 4.739 -2.259 2.686
H -2.654 -2.203 -0.486
H -0.379 -3.006 -1.889
H 3.431 1.731 3.523
C -3.042 -0.989 -2.221
C 0.061 -0.280 0.183
H -3.771 0.167 -0.555
C -3.170 0.325 -1.457
H -2.998 2.421 1.067
C 4.158 -0.272 3.250
H -0.430 -1.307 -2.273
H -0.675 -2.235 0.603
H -2.552 -0.793 -3.180
C -2.302 -2.125 -1.519
C -2.023 2.696 0.640
C -0.106 -1.747 -0.193
H 3.700 -2.122 0.449
H 2.440 -1.011 -1.148
H 0.930 1.396 -0.475
C 2.362 -0.035 -0.668
C 3.646 -1.275 1.121
N -0.967 1.760 1.000
H -1.135 0.854 -1.888
H -2.602 -3.056 -2.003
H -3.744 1.007 -2.089
H 2.940 0.657 -1.283
H -1.777 3.706 0.965
C -1.855 1.014 -1.086
C 4.232 -1.354 2.382
C 2.988 -0.120 0.709
H 2.388 1.858 1.295
N 0.976 0.413 -0.717
H -4.053 -1.329 -2.460
H -0.923 1.583 1.995
C -0.762 -2.046 -1.541
C -2.044 2.533 -0.870
H -2.960 2.904 -1.327
H -1.203 3.082 -1.295
C 2.916 0.960 1.591
H 0.885 -2.204 -0.164
H -1.987 -0.096 0.777
H 0.457 -0.280 1.212
C 3.495 0.886 2.851
C -1.240 0.519 0.255
H 4.609 -0.329 4.231